## Bond dissociation enthalpies, computed (isolated molecules, 298.15 K, some bonds left out, ±0.5 kcal/mol)

### CC(=O)C1CCN(c2ccccc2)C(=O)C1

bond: radicals formed; bond dissociation enthalpy (kcal/mol)
C-C: methyl radical ([CH3]) + O=[C]C1CCN(c2ccccc2)C(=O)C1; 85.1
C-C: acetyl radical (C[C]=O) + O=C1C[CH]CCN1c1ccccc1; 80.8
C-N: CC(=O)C1CC[N]C(=O)C1 + phenyl radical ([c]1ccccc1); 104.4
C-H: [CH2]C(=O)C1CCN(c2ccccc2)C(=O)C1 + hydrogen atom ([H]); 96.1
C-H: CC(=O)[C]1CCN(c2ccccc2)C(=O)C1 + hydrogen atom ([H]); 88.6
C-H: CC(=O)C1[CH]CN(c2ccccc2)C(=O)C1 + hydrogen atom ([H]); 99.9
C-H: CC(=O)C1C[CH]N(c2ccccc2)C(=O)C1 + hydrogen atom ([H]); 90.6
C-H: CC(=O)C1CCN(c2[c]cccc2)C(=O)C1 + hydrogen atom ([H]); 112.0
C-H: CC(=O)C1CCN(c2c[c]ccc2)C(=O)C1 + hydrogen atom ([H]); 112.7
C-H: CC(=O)C1CCN(c2cc[c]cc2)C(=O)C1 + hydrogen atom ([H]); 113.2
C-H: CC(=O)C1[CH]C(=O)N(c2ccccc2)CC1 + hydrogen atom ([H]); 93.4

### CC1NCCCCN1

C-C: methyl radical ([CH3]) + [CH]1NCCCCN1; 81.1
C-H: [CH2]C1NCCCCN1 + hydrogen atom ([H]); 101.3
C-H: C[C]1NCCCCN1 + hydrogen atom ([H]); 91.9
N-H: CC1[N]CCCCN1 + hydrogen atom ([H]); 93.8
C-H: CC1N[CH]CCCN1 + hydrogen atom ([H]); 89.2
C-H: CC1NC[CH]CCN1 + hydrogen atom ([H]); 96.1

### C=CC(N)C(=O)NCc1ccccc1

C-C: vinyl radical ([CH]=C) + N[CH]C(=O)NCc1ccccc1; 88.1
C-N: C=C[CH]C(=O)NCc1ccccc1 + amino radical ([NH2]); 72.4
C-C: C=C[CH]N + O=[C]NCc1ccccc1; 67.7
C-N: C=CC(N)[C]=O + [NH]Cc1ccccc1; 98.9
C-N: C=CC(N)C([NH])=O + benzyl radical ([CH2]c1ccccc1); 86.6
C-C: [CH2]NC(=O)C(N)C=C + phenyl radical ([c]1ccccc1); 95.7
C-H: [CH]=CC(N)C(=O)NCc1ccccc1 + hydrogen atom ([H]); 110.5
C-H: C=[C]C(N)C(=O)NCc1ccccc1 + hydrogen atom ([H]); 108.9
C-H: C=C[C](N)C(=O)NCc1ccccc1 + hydrogen atom ([H]); 75.2
N-H: C=CC([NH])C(=O)NCc1ccccc1 + hydrogen atom ([H]); 101.2
N-H: C=CC(N)C(=O)[N]Cc1ccccc1 + hydrogen atom ([H]); 109.9
C-H: C=CC(N)C(=O)N[CH]c1ccccc1 + hydrogen atom ([H]); 81.7
C-H: C=CC(N)C(=O)NCc1[c]cccc1 + hydrogen atom ([H]); 112.8
C-H: C=CC(N)C(=O)NCc1c[c]ccc1 + hydrogen atom ([H]); 112.4
C-H: C=CC(N)C(=O)NCc1cc[c]cc1 + hydrogen atom ([H]); 112.7

### CC(C)c1ccc(S)s1

C-C: methyl radical ([CH3]) + C[CH]c1ccc(S)s1; 73.3
C-C: isopropyl radical (C[CH]C) + Sc1cc[c]s1; 105.7
C-S: CC(C)c1cc[c]s1 + sulfanyl radical ([SH]); 91.9
C-H: [CH2]C(C)c1ccc(S)s1 + hydrogen atom ([H]); 101.9
C-H: C[C](C)c1ccc(S)s1 + hydrogen atom ([H]); 82.3
C-H: CC(C)c1[c]cc(S)s1 + hydrogen atom ([H]); 115.0
C-H: CC(C)c1c[c]c(S)s1 + hydrogen atom ([H]); 116.0
S-H: CC(C)c1ccc([S])s1 + hydrogen atom ([H]); 73.5

### NC(=O)CSCC(=O)O

C-N: amino radical ([NH2]) + O=[C]CSCC(=O)O; 100.9
C-C: N[C]=O + [CH2]SCC(=O)O; 82.0
C-S: [CH2]C(N)=O + O=C(O)C[S]; 73.4
C-S: NC(=O)C[S] + [CH2]C(=O)O; 69.7
C-C: [CH2]SCC(N)=O + O=[C]O; 85.2
C-O: NC(=O)CSC[C]=O + hydroxyl radical ([OH]); 109.6
N-H: [NH]C(=O)CSCC(=O)O + hydrogen atom ([H]); 113.6
C-H: NC(=O)[CH]SCC(=O)O + hydrogen atom ([H]); 87.2
C-H: NC(=O)CS[CH]C(=O)O + hydrogen atom ([H]); 87.7

### FC(Cc1ccc(Cl)cc1)C(F)(F)F

C-F: fluorine atom ([F]) + FC(F)(F)[CH]Cc1ccc(Cl)cc1; 111.8
C-C: F[CH]C(F)(F)F + [CH2]c1ccc(Cl)cc1; 81.7
C-C: [CH2]C(F)C(F)(F)F + Clc1cc[c]cc1; 104.7
C-Cl: FC(Cc1cc[c]cc1)C(F)(F)F + chlorine atom ([Cl]); 97.0
C-C: F[CH]Cc1ccc(Cl)cc1 + F[C](F)F; 97.5
C-F: F[C](F)C(F)Cc1ccc(Cl)cc1 + fluorine atom ([F]); 126.4
C-H: F[C](Cc1ccc(Cl)cc1)C(F)(F)F + hydrogen atom ([H]); 100.8
C-H: FC([CH]c1ccc(Cl)cc1)C(F)(F)F + hydrogen atom ([H]); 90.1
C-H: FC(Cc1[c]cc(Cl)cc1)C(F)(F)F + hydrogen atom ([H]); 112.8
C-H: FC(Cc1c[c]c(Cl)cc1)C(F)(F)F + hydrogen atom ([H]); 114.6